**Conformers of O=[N+]([O-])[C@@H]1CS[C@H]2CNCC[C@H]2C1 (calculated, gas phase, atoms numbered as in the SMILES, hydrogens last, ±0.4 kJ/mol)**

conformer: shape | ΔE (kJ/mol)
1: O1-N2-C4-C5 -124°; N2 on C4 equatorial; C8 on C7 equatorial; C11 on C12 axial; S6 on C7 axial; C13 on C12 equatorial | 0.00
2: O1-N2-C4-C5 152° | 23.75
3: O1-N2-C4-C5 53° | 25.78